## Electron affinities of radicals, computed (isolated molecules, 298.15 K, machine-learned potential, ±2 kJ/mol)

radical: anion | electron affinity (kJ/mol)
C#CCNC(=O)C([NH])C(N)=O: C#CCNC(=O)C([NH-])C(N)=O | 186.8
C#CCNC(=O)[C](N)C(N)=O: C#CCNC(=O)[C-](N)C(N)=O | 189.7
CN(C)C1[CH]C(=O)OC1: CN(C)C1[CH-]C(=O)OC1 | 199.8
C=CC=C([CH]C#N)C(=O)P(C)C: C=CC=C([CH-]C#N)C(=O)P(C)C | 218.3
CS[C](C=O)CC=O: CS[C-](C=O)CC=O | 221.7
C=CCOC(=O)[C](O)C=O: C=CCOC(=O)[C-](O)C=O | 226.8
CSC([CH]C=O)C=O: CSC(C=O)[CH-]C=O | 228.4
C=CCOC(=O)C([O])C=O: C=CCOC(=O)C([O-])C=O | 281.2
C=CC[N]C(=O)NCCl: C=CC[N-]C(=O)NCCl | 291.7
C#CCNC(=O)C(N)C([NH])=O: C#CCNC(=O)C(N)C([NH-])=O | 312.9
[C]#CCNC(=O)C(N)C(N)=O: [C-]#CCNC(=O)C(N)C(N)=O | 328.0
Fc1nnnn1C#C[S]: Fc1nnnn1C#C[S-] | 331.3
C#CC[N]C(=O)C(N)C(N)=O: C#CC[N-]C(=O)C(N)C(N)=O | 343.5